Computed bond dissociation enthalpies (gas phase, 298.15 K, ±0.5 kcal/mol)

CN=C(CB(O)O)B(O)O

| bond | radicals formed | bond dissociation enthalpy (kcal/mol) |
| --- | --- | --- |
| C-N | [CH3] (methyl radical) + [N]=C(CB(O)O)B(O)O | 74.5 |
| C-C | CN=[C]B(O)O + [CH2]B(O)O | 84.0 |
| C-H | [CH2]N=C(CB(O)O)B(O)O + [H] (hydrogen atom) | 85.2 |
| C-H | CN=C([CH]B(O)O)B(O)O + [H] (hydrogen atom) | 89.8 |
| C-B | [CH2]C(=NC)B(O)O + O[B]O | 95.7 |
| C-B | CN=[C]CB(O)O + O[B]O | 99.3 |
| O-H | CN=C(CB(O)O)B([O])O + [H] (hydrogen atom) | 110.1 |
| O-H | CN=C(CB([O])O)B(O)O + [H] (hydrogen atom) | 116.9 |
| B-O | CN=C([B]O)CB(O)O + [OH] (hydroxyl radical) | 149.4 |
| B-O | CN=C(C[B]O)B(O)O + [OH] (hydroxyl radical) | 150.4 |

Oc1ccc2c(Cl)c[nH]c2c1

| bond | radicals formed | bond dissociation enthalpy (kcal/mol) |
| --- | --- | --- |
| O-H | [O]c1ccc2c(Cl)c[nH]c2c1 + [H] (hydrogen atom) | 83.3 |
| N-H | Oc1ccc2c(c1)[N]C=C2Cl + [H] (hydrogen atom) | 86.8 |
| C-Cl | Oc1ccc2[c]c[nH]c2c1 + [Cl] (chlorine atom) | 102.1 |
| C-O | [OH] (hydroxyl radical) + Clc1c[nH]c2c[c]ccc12 | 111.1 |
| C-H | Oc1[c]cc2c(Cl)c[nH]c2c1 + [H] (hydrogen atom) | 113.7 |
| C-H | Oc1c[c]c2c(Cl)c[nH]c2c1 + [H] (hydrogen atom) | 114.3 |
| C-H | Oc1[c]c2[nH]cc(Cl)c2cc1 + [H] (hydrogen atom) | 115.0 |
| C-H | Oc1ccc2c(Cl)[c][nH]c2c1 + [H] (hydrogen atom) | 120.9 |

C#Cc1cc2ccc(C(F)(F)F)cc2o1

| bond | radicals formed | bond dissociation enthalpy (kcal/mol) |
| --- | --- | --- |
| C-C | C#Cc1cc2cc[c]cc2o1 + F[C](F)F | 110.7 |
| C-H | C#Cc1cc2[c]cc(C(F)(F)F)cc2o1 + [H] (hydrogen atom) | 114.2 |
| C-H | C#Cc1cc2c[c]c(C(F)(F)F)cc2o1 + [H] (hydrogen atom) | 114.7 |
| C-H | C#Cc1cc2ccc(C(F)(F)F)[c]c2o1 + [H] (hydrogen atom) | 116.9 |
| C-F | C#Cc1cc2ccc([C](F)F)cc2o1 + [F] (fluorine atom) | 118.2 |
| C-H | C#Cc1[c]c2ccc(C(F)(F)F)cc2o1 + [H] (hydrogen atom) | 121.0 |
| C-H | [C]#Cc1cc2ccc(C(F)(F)F)cc2o1 + [H] (hydrogen atom) | 127.9 |
| C-C | [C]#C + FC(F)(F)c1ccc2c[c]oc2c1 | 146.3 |